# Computed electron affinities of radicals (isolated molecules, 298.15 K, from a machine-learned potential, ±3 kJ/mol)

radical: anion, electron affinity (kJ/mol)
[CH2]C(=O)OC(COc1ccccc1)SC: [CH2-]C(=O)OC(COc1ccccc1)SC, 225